## Conformers, computed (gas phase, atoms numbered as in the SMILES, hydrogens last, machine-learned potential, ±0.1 kcal/mol)

### CC(=O)ON1CCN([N+](=O)[O-])CC1

{"conformer": "1", "shape": "C1-C2-O4-N5 -180°; C2-O4-N5-C6 -121°; C7-N8-N9-O10 26°", "delta_e_kcal_per_mol": 0.00}
{"conformer": "2", "shape": "C1-C2-O4-N5 180°; C2-O4-N5-C6 120°; C7-N8-N9-O10 -158°", "delta_e_kcal_per_mol": 0.09}
{"conformer": "3", "shape": "C1-C2-O4-N5 180°; C2-O4-N5-C6 -121°; C7-N8-N9-O10 -158°", "delta_e_kcal_per_mol": 1.12}
{"conformer": "4", "shape": "C1-C2-O4-N5 0°; C2-O4-N5-C6 -123°; C7-N8-N9-O10 159°", "delta_e_kcal_per_mol": 1.45}
{"conformer": "5", "shape": "C1-C2-O4-N5 0°; C2-O4-N5-C6 -122°; C7-N8-N9-O10 26°", "delta_e_kcal_per_mol": 1.74}

### C=C(C)COC(=O)OCC#N

{"conformer": "1", "shape": "C1-C2-C4-O5 122°; C2-C4-O5-C6 176°; C4-O5-C6-O7 1°; O5-C6-O8-C9 178°; C6-O8-C9-C10 -78°", "delta_e_kcal_per_mol": 0.00}
{"conformer": "2", "shape": "C1-C2-C4-O5 -117°; C2-C4-O5-C6 86°; C4-O5-C6-O7 6°; O5-C6-O8-C9 179°; C6-O8-C9-C10 -78°", "delta_e_kcal_per_mol": 0.03}
{"conformer": "3", "shape": "C1-C2-C4-O5 -6°; C2-C4-O5-C6 -87°; C4-O5-C6-O7 -5°; O5-C6-O8-C9 178°; C6-O8-C9-C10 -78°", "delta_e_kcal_per_mol": 0.16}
{"conformer": "4", "shape": "C1-C2-C4-O5 2°; C2-C4-O5-C6 -177°; C4-O5-C6-O7 0°; O5-C6-O8-C9 -177°; C6-O8-C9-C10 77°", "delta_e_kcal_per_mol": 0.32}
{"conformer": "5", "shape": "C1-C2-C4-O5 -124°; C2-C4-O5-C6 -178°; C4-O5-C6-O7 0°; O5-C6-O8-C9 179°; C6-O8-C9-C10 -179°", "delta_e_kcal_per_mol": 0.40}

### C#Cc1c(S)ccc(C(=O)OC)c1C(=C)F

{"conformer": "1", "shape": "C3-C4-S5-H18 1°; C7-C8-C9-O10 -30°; C8-C9-O11-C12 179°; C8-C13-C14-C15 -80°", "delta_e_kcal_per_mol": 0.00}
{"conformer": "2", "shape": "C3-C4-S5-H18 179°; C7-C8-C9-O10 33°; C8-C9-O11-C12 -177°; C8-C13-C14-C15 -133°", "delta_e_kcal_per_mol": 0.20}
{"conformer": "3", "shape": "C3-C4-S5-H18 0°; C7-C8-C9-O10 167°; C8-C9-O11-C12 179°; C8-C13-C14-C15 -98°", "delta_e_kcal_per_mol": 0.33}
{"conformer": "4", "shape": "C3-C4-S5-H18 -180°; C7-C8-C9-O10 -148°; C8-C9-O11-C12 -178°; C8-C13-C14-C15 -129°", "delta_e_kcal_per_mol": 0.67}
{"conformer": "5", "shape": "C3-C4-S5-H18 -179°; C7-C8-C9-O10 -28°; C8-C9-O11-C12 179°; C8-C13-C14-C15 -83°", "delta_e_kcal_per_mol": 0.89}

### CC(=O)C/C(O)=C/C(=O)CN(C)C

{"conformer": "1", "shape": "C1-C2-C4-C5 -76°; C2-C4-C5-O6 79°; C4-C5-O6-H19 -178°; C5-C7-C8-O9 0°; C7-C8-C10-N11 -33°; hydrogen bond O6-H···O9 1.63 Å", "delta_e_kcal_per_mol": 0.00}
{"conformer": "2", "shape": "C1-C2-C4-C5 -37°; C2-C4-C5-O6 -66°; C4-C5-O6-H19 179°; C5-C7-C8-O9 -1°; C7-C8-C10-N11 -33°; hydrogen bond O6-H···O9 1.65 Å", "delta_e_kcal_per_mol": 0.05}
{"conformer": "3", "shape": "C1-C2-C4-C5 84°; C2-C4-C5-O6 -73°; C4-C5-O6-H19 178°; C5-C7-C8-O9 0°; C7-C8-C10-N11 36°; hydrogen bond O6-H···O9 1.64 Å", "delta_e_kcal_per_mol": 0.05}
{"conformer": "4", "shape": "C1-C2-C4-C5 -36°; C2-C4-C5-O6 -62°; C4-C5-O6-H19 180°; C5-C7-C8-O9 0°; C7-C8-C10-N11 32°; hydrogen bond O6-H···O9 1.65 Å", "delta_e_kcal_per_mol": 0.10}

### CC(=O)C/C(O)=C\C(=O)CN(C)C

{"conformer": "1", "shape": "C1-C2-C4-C5 -174°; C2-C4-C5-O6 -5°; C4-C5-O6-H19 2°; C5-C7-C8-O9 1°; C7-C8-C10-N11 34°; hydrogen bond O6-H···O3 1.70 Å", "delta_e_kcal_per_mol": 0.00}
{"conformer": "2", "shape": "C1-C2-C4-C5 157°; C2-C4-C5-O6 115°; C4-C5-O6-H19 -178°; C5-C7-C8-O9 -9°; C7-C8-C10-N11 -41°", "delta_e_kcal_per_mol": 1.02}
{"conformer": "3", "shape": "C1-C2-C4-C5 -151°; C2-C4-C5-O6 -37°; C4-C5-O6-H19 18°; C5-C7-C8-O9 5°; C7-C8-C10-N11 179°; hydrogen bond O6-H···O3 1.76 Å", "delta_e_kcal_per_mol": 1.33}
{"conformer": "4", "shape": "C1-C2-C4-C5 164°; C2-C4-C5-O6 17°; C4-C5-O6-H19 -7°; C5-C7-C8-O9 -4°; C7-C8-C10-N11 -94°; hydrogen bond O6-H···O3 1.71 Å", "delta_e_kcal_per_mol": 2.28}

### O/N=C/c1cccc2c1CCCN2

{"conformer": "1", "shape": "H14-O1-N2-C3 -179°; N2-C3-C4-C5 -168°", "delta_e_kcal_per_mol": 0.00}
{"conformer": "2", "shape": "H14-O1-N2-C3 -180°; N2-C3-C4-C5 8°", "delta_e_kcal_per_mol": 0.13}
{"conformer": "3", "shape": "H14-O1-N2-C3 -179°; N2-C3-C4-C5 -163°", "delta_e_kcal_per_mol": 1.15}
{"conformer": "4", "shape": "H14-O1-N2-C3 -180°; N2-C3-C4-C5 17°", "delta_e_kcal_per_mol": 1.38}